Computed conformers (gas phase, atoms numbered as in the SMILES, hydrogens last, from a machine-learned potential, ±0.4 kJ/mol)

**OCC[C@@H]1O[C@H]1S**

conformer,shape,energy above the lowest (kJ/mol)
1,H8-O1-C2-C3 57°; O1-C2-C3-C4 -69°; C2-C3-C4-O5 31°; O5-C6-S7-H15 55°; hydrogen bond O1-H···O5 2.05 Å,0.00
2,H8-O1-C2-C3 -45°; O1-C2-C3-C4 72°; C2-C3-C4-O5 -64°; O5-C6-S7-H15 52°; hydrogen bond O1-H···O5 2.11 Å,1.26
3,H8-O1-C2-C3 84°; O1-C2-C3-C4 -60°; C2-C3-C4-O5 -65°; O5-C6-S7-H15 -86°,3.13
4,H8-O1-C2-C3 177°; O1-C2-C3-C4 -64°; C2-C3-C4-O5 162°; O5-C6-S7-H15 -85°,3.38
5,H8-O1-C2-C3 -46°; O1-C2-C3-C4 72°; C2-C3-C4-O5 -63°; O5-C6-S7-H15 175°; hydrogen bond O1-H···O5 2.10 Å,6.07

15
OCC[C@@H]1O[C@H]1S conformer 1, 0.00 kJ/mol
O -1.160 1.575 -1.329
C -0.399 0.429 -1.647
C -0.673 -0.731 -0.700
C -0.167 -0.522 0.702
O -0.141 0.838 1.203
C 1.092 0.142 1.025
S 2.081 -0.227 2.452
H -0.947 1.799 -0.416
H -0.687 0.140 -2.656
H 0.671 0.662 -1.673
H -1.751 -0.894 -0.665
H -0.218 -1.645 -1.091
H -0.532 -1.230 1.439
H 1.715 0.525 0.226
H 1.117 -0.859 3.131

15
OCC[C@@H]1O[C@H]1S conformer 2, 1.26 kJ/mol
O -0.337 -1.932 1.430
C -0.523 -0.576 1.782
C 0.357 0.357 0.961
C -0.126 0.454 -0.455
O -0.065 -0.771 -1.232
C 0.755 0.330 -1.610
S 0.471 1.104 -3.184
H -0.334 -1.990 0.470
H -1.574 -0.285 1.669
H -0.271 -0.497 2.838
H 0.348 1.357 1.400
H 1.382 -0.015 0.983
H -1.058 0.993 -0.603
H 1.816 0.184 -1.442
H -0.842 1.287 -3.007

15
OCC[C@@H]1O[C@H]1S conformer 3, 3.13 kJ/mol
O -1.159 -2.318 0.308
C -0.320 -1.556 1.164
C -0.500 -0.059 0.960
C -0.170 0.340 -0.448
O 1.202 0.160 -0.842
C 0.680 1.483 -0.768
S 0.392 2.363 -2.284
H -0.722 -2.408 -0.540
H -0.596 -1.824 2.182
H 0.729 -1.822 1.016
H -1.534 0.216 1.175
H 0.150 0.476 1.655
H -0.874 0.031 -1.213
H 1.087 2.076 0.041
H 1.635 2.841 -2.407

15
OCC[C@@H]1O[C@H]1S conformer 4, 3.38 kJ/mol
O -0.222 1.566 1.167
C 0.535 0.469 1.659
C 1.089 -0.275 0.463
C -0.002 -0.877 -0.372
O 0.346 -1.263 -1.706
C -0.564 -0.180 -1.522
S -2.276 -0.439 -1.921
H -0.625 2.020 1.909
H 1.356 0.815 2.291
H -0.096 -0.197 2.256
H 1.676 0.408 -0.152
H 1.754 -1.067 0.810
H -0.645 -1.596 0.129
H -0.167 0.791 -1.785
H -2.159 -0.175 -3.227

**FC(F)(F)OC1=C[C@@H]2C=CC[C@H]1C2**

conformer,shape,energy above the lowest (kJ/mol)
1,F1-C2-O5-C6 180°; C2-O5-C6-C7 3°,0.00
2,F1-C2-O5-C6 169°; C2-O5-C6-C7 -153°,2.58
3,F1-C2-O5-C6 67°; C2-O5-C6-C7 126°,7.90

**CCC(=O)c1ccccc1**

conformer,shape,energy above the lowest (kJ/mol)
1,C1-C2-C3-O4 1°; C2-C3-C5-C6 0°,0.00
2,C1-C2-C3-O4 98°; C2-C3-C5-C6 -4°,4.57

**NC(=O)c1ncnc2c1[C@@H](/C=N\O)CO2**

conformer,shape,energy above the lowest (kJ/mol)
1,H16-N1-C2-O3 180°; N1-C2-C4-N5 0°; C9-C10-C11-N12 177°; C11-N12-O13-H21 178°,0.00
2,H16-N1-C2-O3 179°; N1-C2-C4-N5 2°; C9-C10-C11-N12 61°; C11-N12-O13-H21 -179°,0.19

**CC(C)OCC[C@@]1(N)Cc2cccc(C(N)=O)c2[C@@H]1C**

conformer,shape,energy above the lowest (kJ/mol)
1,C1-C2-O4-C5 -169°; C2-O4-C5-C6 167°; O4-C5-C6-C7 79°; C5-C6-C7-N8 63°; C6-C7-N8-H32 -69°; hydrogen bond N16-H···O4 2.30 Å,0.00
2,C1-C2-O4-C5 79°; C2-O4-C5-C6 -175°; O4-C5-C6-C7 89°; C5-C6-C7-N8 77°; C6-C7-N8-H32 -60°,1.91
3,C1-C2-O4-C5 71°; C2-O4-C5-C6 165°; O4-C5-C6-C7 -50°; C5-C6-C7-N8 78°; C6-C7-N8-H32 67°; hydrogen bond N8-H···O4 2.16 Å,5.32
4,C1-C2-O4-C5 -73°; C2-O4-C5-C6 -173°; O4-C5-C6-C7 53°; C5-C6-C7-N8 -77°; C6-C7-N8-H32 49°; hydrogen bond N8-H···O4 2.17 Å,6.62
5,C1-C2-O4-C5 -79°; C2-O4-C5-C6 171°; O4-C5-C6-C7 -87°; C5-C6-C7-N8 44°; C6-C7-N8-H32 159°,7.56

**CC(C)OCC[C@@]1(N)Cc2cccc(C(N)=O)c2[C@H]1C**

conformer,shape,energy above the lowest (kJ/mol)
1,C1-C2-O4-C5 164°; C2-O4-C5-C6 -178°; O4-C5-C6-C7 -73°; C5-C6-C7-N8 -57°; C6-C7-N8-H32 174°,0.00
2,C1-C2-O4-C5 -158°; C2-O4-C5-C6 -180°; O4-C5-C6-C7 61°; C5-C6-C7-N8 -77°; C6-C7-N8-H32 176°; hydrogen bond N8-H···O4 2.13 Å,0.99
3,C1-C2-O4-C5 -73°; C2-O4-C5-C6 -175°; O4-C5-C6-C7 58°; C5-C6-C7-N8 -77°; C6-C7-N8-H32 58°; hydrogen bond N8-H···O4 2.13 Å,1.28
4,C1-C2-O4-C5 164°; C2-O4-C5-C6 -176°; O4-C5-C6-C7 174°; C5-C6-C7-N8 57°; C6-C7-N8-H32 63°,1.68
5,C1-C2-O4-C5 79°; C2-O4-C5-C6 -176°; O4-C5-C6-C7 58°; C5-C6-C7-N8 49°; C6-C7-N8-H32 168°,1.95